Calculated proton affinities of CN(C)N1CCC(C=O)CC1=O (gas phase, 298.15 K, from a machine-learned potential, ±0.02 eV):

| ion formed | atom | proton affinity (eV) |
| --- | --- | --- |
| C[NH+](C)N1CCC(C=O)CC1=O | N | 9.924 |
| CN(C)N1CCC(C=O)CC1=[OH+] | O | 9.910 |